# Conformers (computed, isolated molecules, atoms numbered as in the SMILES, hydrogens last, machine-learned potential, ±0.1 kcal/mol)

## CC(=O)NC[C@H](OC(C)=O)P(C)C

conformer: shape | relative energy (kcal/mol)
1: C1-C2-N4-C5 -168°; C2-N4-C5-C6 90°; N4-C5-C6-O7 -71°; C5-C6-O7-C8 93°; C6-O7-C8-C9 -173° | 0.00
2: C1-C2-N4-C5 174°; C2-N4-C5-C6 -97°; N4-C5-C6-O7 -178°; C5-C6-O7-C8 85°; C6-O7-C8-C9 178° | 0.49
3: C1-C2-N4-C5 170°; C2-N4-C5-C6 -90°; N4-C5-C6-O7 56°; C5-C6-O7-C8 79°; C6-O7-C8-C9 -170° | 0.60
4: C1-C2-N4-C5 -178°; C2-N4-C5-C6 -91°; N4-C5-C6-O7 63°; C5-C6-O7-C8 75°; C6-O7-C8-C9 -170° | 0.61
5: C1-C2-N4-C5 165°; C2-N4-C5-C6 -71°; N4-C5-C6-O7 -68°; C5-C6-O7-C8 104°; C6-O7-C8-C9 178° | 1.22

## CC(=O)NC[C@H](OC(C)=O)c1ccc(Cl)cc1

1: C1-C2-N4-C5 175°; C2-N4-C5-C6 -91°; N4-C5-C6-O7 60°; C5-C6-O7-C8 77°; C6-O7-C8-C9 -171° | 0.00
2: C1-C2-N4-C5 171°; C2-N4-C5-C6 -84°; N4-C5-C6-O7 -103°; C5-C6-O7-C8 68°; C6-O7-C8-C9 177°; hydrogen bond N4-H···O10 2.19 Å | 1.37
3: C1-C2-N4-C5 -180°; C2-N4-C5-C6 165°; N4-C5-C6-O7 -64°; C5-C6-O7-C8 95°; C6-O7-C8-C9 174°; hydrogen bond N4-H···O10 2.13 Å | 1.37
4: C1-C2-N4-C5 -174°; C2-N4-C5-C6 76°; N4-C5-C6-O7 179°; C5-C6-O7-C8 161°; C6-O7-C8-C9 177° | 1.40
5: C1-C2-N4-C5 179°; C2-N4-C5-C6 -110°; N4-C5-C6-O7 178°; C5-C6-O7-C8 84°; C6-O7-C8-C9 179° | 2.22

## CC(=O)NC[C@H](OC(C)=O)c1ccccc1

1: C1-C2-N4-C5 175°; C2-N4-C5-C6 -91°; N4-C5-C6-O7 60°; C5-C6-O7-C8 77°; C6-O7-C8-C9 -171° | 0.00
2: C1-C2-N4-C5 176°; C2-N4-C5-C6 -85°; N4-C5-C6-O7 -63°; C5-C6-O7-C8 160°; C6-O7-C8-C9 176° | 1.16
3: C1-C2-N4-C5 176°; C2-N4-C5-C6 -82°; N4-C5-C6-O7 -63°; C5-C6-O7-C8 160°; C6-O7-C8-C9 177° | 1.18
4: C1-C2-N4-C5 179°; C2-N4-C5-C6 168°; N4-C5-C6-O7 -65°; C5-C6-O7-C8 94°; C6-O7-C8-C9 175°; hydrogen bond N4-H···O10 2.12 Å | 1.28
5: C1-C2-N4-C5 -171°; C2-N4-C5-C6 77°; N4-C5-C6-O7 179°; C5-C6-O7-C8 161°; C6-O7-C8-C9 177° | 1.49

## CC(=O)NC[C@H](OC(C)=O)c1ccco1

1: C1-C2-N4-C5 172°; C2-N4-C5-C6 -89°; N4-C5-C6-O7 59°; C5-C6-O7-C8 77°; C6-O7-C8-C9 -171° | 0.00
2: C1-C2-N4-C5 173°; C2-N4-C5-C6 -92°; N4-C5-C6-O7 53°; C5-C6-O7-C8 81°; C6-O7-C8-C9 -170° | 0.28
3: C1-C2-N4-C5 -173°; C2-N4-C5-C6 77°; N4-C5-C6-O7 178°; C5-C6-O7-C8 157°; C6-O7-C8-C9 180° | 0.61
4: C1-C2-N4-C5 180°; C2-N4-C5-C6 -116°; N4-C5-C6-O7 -171°; C5-C6-O7-C8 84°; C6-O7-C8-C9 177° | 1.01
5: C1-C2-N4-C5 178°; C2-N4-C5-C6 167°; N4-C5-C6-O7 -65°; C5-C6-O7-C8 95°; C6-O7-C8-C9 176°; hydrogen bond N4-H···O10 2.14 Å | 1.30